Conformers, calculated (gas phase, atoms numbered as in the SMILES, hydrogens last, machine-learned potential, ±0.004 eV)

**O=S(=O)(O)Oc1ccco1 (2-sulfooxyfuran)**

conformer	shape	energy above the lowest (eV)
1	O1-S2-O4-H11 -180°; O1-S2-O5-C6 -169°; S2-O5-C6-C7 121°	0.000
2	O1-S2-O4-H11 -33°; O1-S2-O5-C6 175°; S2-O5-C6-C7 77°	0.015
3	O1-S2-O4-H11 18°; O1-S2-O5-C6 102°; S2-O5-C6-C7 108°	0.106
4	O1-S2-O4-H11 -27°; O1-S2-O5-C6 -67°; S2-O5-C6-C7 -3°	0.122

14
O=S(=O)(O)Oc1ccco1 conformer 1, 0.000 eV
O 2.9658 0.1000 -1.9671
S 1.7446 -0.3633 -1.4558
O 1.5919 -1.5858 -0.7623
O 0.7122 -0.2917 -2.6294
O 1.2114 0.8188 -0.4979
C 0.1539 0.5208 0.2997
C 0.0081 0.5533 1.6380
C -1.3613 0.1849 1.8676
C -1.9130 -0.0461 0.6560
O -0.9885 0.1668 -0.3360
H -0.1483 -0.6012 -2.3099
H 0.7695 0.7958 2.3551
H -1.8588 0.0980 2.8162
H -2.8874 -0.3505 0.3259

14
O=S(=O)(O)Oc1ccco1 conformer 2, 0.015 eV
O 3.3678 -0.3797 0.8433
S 2.0915 -0.7608 0.3825
O 1.4734 -1.9799 0.7165
O 2.0306 -0.6628 -1.1836
O 1.1467 0.4570 0.8179
C -0.1547 0.4183 0.4116
C -1.2303 -0.2727 0.8427
C -2.3086 0.1829 0.0136
C -1.7845 1.1005 -0.8324
O -0.4468 1.2571 -0.6016
H 2.5891 0.0700 -1.4741
H -1.2435 -1.0068 1.6263
H -3.3348 -0.1344 0.0503
H -2.1960 1.7112 -1.6130

14
O=S(=O)(O)Oc1ccco1 conformer 3, 0.106 eV
O -2.5239 -0.1262 -1.5820
S -1.9997 -0.6148 -0.3639
O -2.1005 0.0888 0.8514
O -2.5446 -2.0636 -0.1312
O -0.4594 -1.0086 -0.6034
C 0.4833 -0.1393 -0.1478
C 1.3413 -0.2242 0.8893
C 2.1241 0.9753 0.8106
C 1.6612 1.6682 -0.2562
O 0.6457 0.9874 -0.8663
H -2.8684 -2.4077 -0.9730
H 1.3981 -1.0204 1.6074
H 2.9195 1.2769 1.4674
H 1.9230 2.6082 -0.7023

14
O=S(=O)(O)Oc1ccco1 conformer 4, 0.122 eV
O 2.3941 0.4150 0.8621
S 1.5018 1.4420 0.4744
O 1.5282 2.0119 -0.8117
O 1.5537 2.6089 1.5061
O 0.0126 0.9749 0.8107
C -0.4919 -0.0747 0.0944
C -0.0456 -0.8381 -0.9257
C -1.1223 -1.7592 -1.1710
C -2.0998 -1.4631 -0.2867
O -1.7180 -0.4133 0.5108
H 1.8123 2.2566 2.3676
H 0.8991 -0.7619 -1.4303
H -1.1496 -2.5356 -1.9136
H -3.0745 -1.8634 -0.0869

**C=C[C@H](N/C=C/NC(C)=O)C(=O)OC**

conformer	shape	energy above the lowest (eV)
1	C1-C2-C3-N4 5°; C2-C3-N4-C5 88°; C3-N4-C5-C6 -20°; C5-C6-N7-C8 180°; C6-N7-C8-C9 -178°; hydrogen bond N4-H···O12 2.15 Å	0.000
2	C1-C2-C3-N4 8°; C2-C3-N4-C5 83°; C3-N4-C5-C6 136°; C5-C6-N7-C8 174°; C6-N7-C8-C9 -179°	0.084
3	C1-C2-C3-N4 -133°; C2-C3-N4-C5 85°; C3-N4-C5-C6 -16°; C5-C6-N7-C8 -4°; C6-N7-C8-C9 179°	0.091
4	C1-C2-C3-N4 117°; C2-C3-N4-C5 166°; C3-N4-C5-C6 130°; C5-C6-N7-C8 6°; C6-N7-C8-C9 180°	0.109
5	C1-C2-C3-N4 -15°; C2-C3-N4-C5 -76°; C3-N4-C5-C6 15°; C5-C6-N7-C8 177°; C6-N7-C8-C9 -179°	0.170